Distorted molecules, computed positions (Å), relaxed positions (Å), forces (kJ/mol/Å, ±0.9) and work on the way back, half of force times distance (kJ/mol). Atoms in the order of the SMILES, hydrogens last

## CC(=O)O[C@H](F)Cc1ccc(Cl)cc1

Positions:
C1 -2.535 1.755 -1.692
C2 -1.600 2.105 -0.566
O3 -1.894 2.604 0.483
O4 -0.348 1.595 -0.849
C5 0.620 1.840 0.124
F6 1.162 3.064 -0.172
C7 1.724 0.765 -0.092
C8 1.192 -0.589 0.263
C9 0.649 -1.425 -0.649
C10 0.071 -2.614 -0.308
C11 0.195 -3.052 1.032
Cl12 -0.420 -4.621 1.547
C13 0.698 -2.240 2.012
C14 1.245 -1.011 1.642
H15 -2.230 2.345 -2.552
H16 -3.565 2.079 -1.393
H17 -2.505 0.727 -1.920
H18 0.230 1.889 1.087
H19 2.070 0.812 -1.132
H20 2.545 1.104 0.551
H21 0.599 -1.093 -1.662
H22 -0.302 -3.306 -1.019
H23 0.769 -2.545 3.021
H24 1.684 -0.405 2.376

Relaxed positions:
C1 -2.559 1.777 -1.674
C2 -1.606 2.081 -0.563
O3 -1.864 2.647 0.461
O4 -0.359 1.614 -0.871
C5 0.646 1.855 0.075
F6 1.187 3.088 -0.188
C7 1.713 0.796 -0.084
C8 1.200 -0.563 0.300
C9 0.628 -1.406 -0.652
C10 0.117 -2.647 -0.294
C11 0.174 -3.045 1.035
Cl12 -0.460 -4.590 1.490
C13 0.736 -2.225 2.003
C14 1.246 -0.989 1.626
H15 -2.257 2.328 -2.564
H16 -3.561 2.065 -1.381
H17 -2.519 0.716 -1.912
H18 0.214 1.893 1.073
H19 2.047 0.814 -1.121
H20 2.552 1.084 0.548
H21 0.580 -1.089 -1.684
H22 -0.321 -3.302 -1.033
H23 0.774 -2.553 3.031
H24 1.691 -0.349 2.379

Forces:
C1 -94.9 215.4 77.7
C2 -19.2 -120.9 12.4
O3 23.3 23.0 -32.1
O4 -74.7 39.4 31.3
C5 179.9 -71.0 -260.5
F6 13.8 29.0 21.0
C7 -47.6 92.1 34.3
C8 125.4 55.1 315.1
C9 -71.3 16.7 -113.0
C10 63.1 -152.0 187.4
C11 -113.1 -47.6 -78.6
Cl12 14.5 44.7 -43.8
C13 95.3 117.5 -52.0
C14 -95.5 -58.4 -230.0
H15 -2.5 -12.9 -23.3
H16 92.7 -40.8 -30.9
H17 13.2 -109.4 -22.3
H18 -75.4 -6.4 156.5
H19 -23.6 9.2 22.4
H20 -4.1 -41.1 -8.6
H21 0.2 7.4 -60.7
H22 -41.9 -29.2 -59.1
H23 -8.6 -41.8 78.8
H24 50.8 81.9 78.0

Work:
C1 4.2
C2 1.5
O3 1.2
O4 0.4
C5 8.2
F6 0.4
C7 1.8
C8 7.0
C9 1.1
C10 5.3
C11 0.9
Cl12 1.7
C13 2.9
C14 1.1
H15 0.3
H16 0.3
H17 0.4
H18 -0.5
H19 0.4
H20 0.4
H21 0.7
H22 0.8
H23 0.5
H24 2.6

Sum of the work: 43.6 kJ/mol. Energy above the relaxed shape: 43.3 kJ/mol

## N#Cc1ccc(/C=C/C=C\C=C\CO)cc1

Positions:
N1 1.493 1.902 6.802
C2 1.328 1.919 5.653
C3 1.071 1.861 4.262
C4 0.443 0.733 3.674
C5 0.207 0.676 2.294
C6 0.589 1.753 1.505
C7 0.387 1.759 0.014
C8 -0.020 0.695 -0.726
C9 -0.191 0.867 -2.124
C10 -0.569 -0.200 -2.987
C11 -0.866 -1.532 -2.580
C12 -1.253 -2.472 -3.469
C13 -1.513 -3.855 -3.097
O14 -0.698 -4.808 -3.780
C15 1.198 2.859 2.098
C16 1.426 2.986 3.436
H17 0.173 -0.099 4.271
H18 -0.244 -0.162 1.883
H19 0.607 2.659 -0.456
H20 -0.236 -0.222 -0.247
H21 -0.006 1.799 -2.562
H22 -0.623 0.032 -4.053
H23 -0.799 -1.808 -1.578
H24 -1.310 -2.193 -4.538
H25 -2.572 -4.161 -3.411
H26 -1.509 -4.005 -2.019
H27 0.224 -4.548 -3.561
H28 1.485 3.694 1.452
H29 1.882 3.851 3.894

Relaxed positions:
N1 1.491 1.925 6.799
C2 1.294 1.895 5.657
C3 1.052 1.856 4.245
C4 0.454 0.731 3.669
C5 0.224 0.691 2.307
C6 0.587 1.766 1.482
C7 0.383 1.766 0.036
C8 -0.024 0.725 -0.716
C9 -0.185 0.828 -2.147
C10 -0.561 -0.169 -2.980
C11 -0.871 -1.531 -2.600
C12 -1.241 -2.472 -3.483
C13 -1.548 -3.882 -3.108
O14 -0.692 -4.806 -3.771
C15 1.173 2.888 2.079
C16 1.410 2.939 3.443
H17 0.171 -0.101 4.298
H18 -0.250 -0.181 1.883
H19 0.602 2.703 -0.465
H20 -0.229 -0.227 -0.245
H21 0.020 1.800 -2.579
H22 -0.641 0.057 -4.037
H23 -0.805 -1.806 -1.554
H24 -1.303 -2.225 -4.538
H25 -2.555 -4.154 -3.423
H26 -1.490 -4.001 -2.022
H27 0.213 -4.553 -3.578
H28 1.454 3.728 1.457
H29 1.868 3.809 3.891

Forces:
N1 6.7 11.6 -16.2
C2 -12.3 -32.9 69.6
C3 -23.3 57.2 -155.6
C4 58.3 96.2 -49.7
C5 92.6 157.3 155.4
C6 -15.3 -23.1 -155.6
C7 -20.2 -182.4 210.3
C8 34.5 186.7 46.1
C9 -106.0 -389.1 -175.0
C10 81.9 280.5 114.6
C11 -31.0 -18.4 -166.6
C12 54.4 108.5 -66.2
C13 -239.2 -168.1 -57.7
O14 117.3 67.9 51.6
C15 12.1 119.7 -103.8
C16 -33.7 -183.5 141.3
H17 -17.2 -51.0 58.9
H18 -75.1 -132.5 -60.9
H19 32.7 145.6 -83.2
H20 -15.3 -80.4 20.9
H21 27.2 117.6 -42.6
H22 -7.9 -13.8 30.6
H23 14.8 -31.4 152.3
H24 -2.8 -29.9 64.1
H25 125.6 49.9 33.2
H26 32.5 7.3 19.0
H27 -81.5 -43.6 -35.7
H28 -11.4 -30.2 13.4
H29 1.4 4.1 -12.7

Work:
N1 0.2
C2 0.7
C3 1.4
C4 0.3
C5 3.0
C6 1.7
C7 1.7
C8 3.0
C9 9.3
C10 5.1
C11 1.7
C12 0.8
C13 6.8
O14 0.7
C15 2.6
C16 5.1
H17 0.9
H18 1.5
H19 3.5
H20 0.2
H21 0.8
H22 0.1
H23 1.8
H24 0.5
H25 1.0
H26 0.3
H27 0.9
H28 -0.3
H29 -0.1

Sum of the work: 54.9 kJ/mol. Energy above the relaxed shape: 56.2 kJ/mol

## NC/C=C/C=C\C=C\c1ccco1

Positions:
N1 1.979 0.933 3.348
C2 3.341 0.874 2.797
C3 3.314 0.377 1.351
C4 2.189 0.183 0.589
C5 2.268 -0.285 -0.770
C6 1.204 -0.505 -1.522
C7 -0.174 -0.333 -1.164
C8 -1.205 -0.594 -2.015
C9 -2.665 -0.439 -1.739
C10 -3.741 -0.656 -2.485
C11 -4.835 -0.316 -1.596
C12 -4.297 0.061 -0.445
O13 -2.960 0.048 -0.507
H14 2.059 1.347 4.286
H15 1.562 0.051 3.472
H16 3.799 1.872 2.840
H17 4.008 0.223 3.341
H18 4.273 0.187 0.875
H19 1.233 0.406 1.056
H20 3.226 -0.479 -1.127
H21 1.341 -0.867 -2.551
H22 -0.461 0.039 -0.202
H23 -0.986 -0.972 -3.013
H24 -3.747 -1.016 -3.474
H25 -5.905 -0.375 -1.858
H26 -4.762 0.368 0.506

Relaxed positions:
N1 1.992 0.958 3.350
C2 3.328 0.856 2.777
C3 3.304 0.378 1.360
C4 2.197 0.187 0.627
C5 2.243 -0.284 -0.742
C6 1.178 -0.513 -1.542
C7 -0.208 -0.334 -1.180
C8 -1.218 -0.597 -2.033
C9 -2.614 -0.443 -1.723
C10 -3.741 -0.666 -2.462
C11 -4.849 -0.341 -1.622
C12 -4.316 0.053 -0.440
O13 -2.960 -0.002 -0.480
H14 2.039 1.372 4.270
H15 1.592 0.035 3.464
H16 3.781 1.849 2.805
H17 4.000 0.201 3.348
H18 4.274 0.174 0.915
H19 1.238 0.407 1.077
H20 3.231 -0.468 -1.149
H21 1.367 -0.866 -2.550
H22 -0.448 0.023 -0.187
H23 -1.001 -0.954 -3.032
H24 -3.766 -1.017 -3.479
H25 -5.896 -0.393 -1.862
H26 -4.745 0.387 0.487

Forces:
N1 108.2 199.4 73.3
C2 -67.9 -37.7 -116.3
C3 -93.8 19.6 -39.2
C4 122.8 44.9 158.3
C5 -50.4 47.5 156.8
C6 -99.2 -63.5 -189.6
C7 -137.2 1.7 -46.9
C8 -55.2 -7.2 -10.9
C9 406.5 35.3 41.0
C10 -133.9 24.8 87.4
C11 -169.9 -71.8 -208.7
C12 -94.4 88.2 196.7
O13 30.8 -38.8 17.7
H14 -27.9 -23.8 -60.7
H15 -27.5 -132.6 -0.6
H16 -29.0 -14.2 -6.4
H17 27.8 -33.9 34.9
H18 1.7 0.6 17.3
H19 12.3 -7.2 -21.4
H20 138.7 -26.2 -70.3
H21 9.7 12.0 41.5
H22 12.7 14.4 49.2
H23 -0.9 6.5 12.8
H24 -15.7 -27.8 -77.8
H25 82.6 6.0 38.2
H26 49.5 -15.9 -76.5

Work:
N1 3.3
C2 1.9
C3 0.3
C4 3.6
C5 2.8
C6 3.4
C7 2.7
C8 0.5
C9 10.6
C10 0.9
C11 4.8
C12 1.0
O13 1.2
H14 0.5
H15 0.7
H16 0.5
H17 0.4
H18 0.3
H19 -0.2
H20 1.0
H21 0.2
H22 0.3
H23 -0.1
H24 0.4
H25 0.2
H26 1.0

Sum of the work: 42.3 kJ/mol. Energy above the relaxed shape: 42.3 kJ/mol

## C=C/C=C(\CC)C(=O)C#N

Positions:
C1 2.196 2.321 -0.162
C2 1.417 1.332 0.254
C3 0.097 0.860 -0.260
C4 -0.594 -0.022 -0.007
C5 -0.419 -1.023 1.090
C6 0.146 -2.376 0.608
C7 -1.982 -0.311 -0.649
O8 -2.941 -1.013 -0.327
C9 -2.188 0.954 -1.557
N10 -2.719 1.512 -2.418
H11 1.744 2.940 -1.021
H12 3.170 2.293 0.206
H13 1.818 0.520 1.100
H14 -0.125 1.647 -1.089
H15 0.319 -0.656 1.730
H16 -1.221 -1.307 1.502
H17 0.362 -2.995 1.202
H18 -0.592 -2.669 -0.283
H19 1.004 -2.007 0.001

Relaxed positions:
C1 2.224 2.242 -0.158
C2 1.464 1.217 0.255
C3 0.144 0.983 -0.288
C4 -0.690 -0.018 0.073
C5 -0.391 -1.074 1.096
C6 0.192 -2.334 0.457
C7 -1.987 -0.141 -0.606
O8 -2.796 -1.015 -0.382
C9 -2.310 0.877 -1.635
N10 -2.575 1.664 -2.440
H11 1.865 2.930 -0.912
H12 3.211 2.411 0.245
H13 1.844 0.538 1.006
H14 -0.182 1.680 -1.054
H15 0.295 -0.677 1.844
H16 -1.318 -1.327 1.608
H17 0.383 -3.095 1.212
H18 -0.503 -2.748 -0.272
H19 1.129 -2.113 -0.053

Forces:
C1 -270.4 13.6 -216.7
C2 -0.2 -440.9 314.8
C3 1065.6 1626.3 -598.6
C4 -1162.9 -1568.2 469.0
C5 589.4 1.9 -289.5
C6 -344.3 988.6 -1236.9
C7 -60.9 295.4 60.3
O8 290.5 116.9 -91.8
C9 -132.3 -244.8 -2.3
N10 2.5 89.3 -47.0
H11 134.6 -55.7 143.6
H12 137.9 85.2 25.9
H13 -57.6 239.5 -203.9
H14 -36.3 -151.8 91.8
H15 59.7 67.2 159.0
H16 -620.6 -88.5 344.8
H17 255.8 -846.1 817.8
H18 139.3 -27.9 211.1
H19 10.3 -99.7 48.6

Work:
C1 -4.8
C2 25.5
C3 133.4
C4 71.4
C5 7.3
C6 106.2
C7 26.6
O8 23.5
C9 17.6
N10 7.5
H11 16.2
H12 8.4
H13 11.0
H14 0.1
H15 7.6
H16 49.3
H17 49.1
H18 8.5
H19 4.6

Sum of the work: 569.1 kJ/mol. Energy above the relaxed shape: 521.7 kJ/mol